Conformers of CC(C)(C)[C@]12COCC[C@@H]1[C@H](C(=O)Nc1ncncc1F)C2, calculated (gas phase, atoms numbered as in the SMILES, hydrogens last, from a machine-learned potential, ±0.004 eV)

| conformer | shape | relative energy (eV) |
| --- | --- | --- |
| 1 | C1-C2-C5-C6 -75°; C10-C11-C12-O13 21°; C11-C12-N14-C15 -15°; C12-N14-C15-N16 -1°; C2 on C5 axial; C22 on C5 equatorial; C11 on C10 equatorial | 0.000 |
| 2 | C1-C2-C5-C6 -76°; C10-C11-C12-O13 -145°; C11-C12-N14-C15 168°; C12-N14-C15-N16 -134°; C2 on C5 axial; C22 on C5 equatorial; C11 on C10 equatorial | 0.033 |
| 3 | C1-C2-C5-C6 42°; C10-C11-C12-O13 32°; C11-C12-N14-C15 -169°; C12-N14-C15-N16 134°; C2 on C5 axial; C22 on C5 equatorial; C11 on C10 equatorial | 0.058 |
| 4 | C1-C2-C5-C6 -76°; C10-C11-C12-O13 -145°; C11-C12-N14-C15 -180°; C12-N14-C15-N16 -12°; C2 on C5 axial; C22 on C5 equatorial; C11 on C10 equatorial | 0.105 |